**Bond dissociation enthalpies, computed (isolated molecules, 298.15 K, some bonds left out, machine-learned potential, ±2 kJ/mol)**

CC(=O)C1CN(CO)CCO1

bond	radicals formed	bond dissociation enthalpy (kJ/mol)
C-C	acetyl radical (C[C]=O) + OCN1C[CH]OCC1	339.7
C-N	CC(=O)C1C[N]CCO1 + [CH2]O	345.8
C-C	methyl radical ([CH3]) + O=[C]C1CN(CO)CCO1	359.7
C-O	[CH2]N1CCOC(C(C)=O)C1 + hydroxyl radical ([OH])	381.0
C-H	CC(=O)C1[CH]N(CO)CCO1 + hydrogen atom ([H])	386.7
C-H	CC(=O)C1CN(CO)[CH]CO1 + hydrogen atom ([H])	394.4
C-H	CC(=O)C1CN([CH]O)CCO1 + hydrogen atom ([H])	399.9
C-H	[CH2]C(=O)C1CN(CO)CCO1 + hydrogen atom ([H])	407.2
C-H	CC(=O)C1CN(CO)C[CH]O1 + hydrogen atom ([H])	408.1
O-H	CC(=O)C1CN(C[O])CCO1 + hydrogen atom ([H])	440.2

CC(=O)C1CN(F)CCO1

bond	radicals formed	bond dissociation enthalpy (kJ/mol)
F-N	CC(=O)C1C[N]CCO1 + fluorine atom ([F])	297.3
C-C	acetyl radical (C[C]=O) + FN1C[CH]OCC1	336.8
C-C	methyl radical ([CH3]) + O=[C]C1CN(F)CCO1	363.4
C-H	[CH2]C(=O)C1CN(F)CCO1 + hydrogen atom ([H])	400.2
C-H	CC(=O)C1[CH]N(F)CCO1 + hydrogen atom ([H])	406.5
C-H	CC(=O)C1CN(F)C[CH]O1 + hydrogen atom ([H])	409.3

CC(=O)C1CN(N(C)C)CCO1

bond	radicals formed	bond dissociation enthalpy (kJ/mol)
N-N	CC(=O)C1C[N]CCO1 + C[N]C	243.0
C-N	C[N]N1CCOC(C(C)=O)C1 + methyl radical ([CH3])	269.4
C-C	acetyl radical (C[C]=O) + CN(C)N1C[CH]OCC1	341.8
C-C	methyl radical ([CH3]) + CN(C)N1CCOC([C]=O)C1	359.9
C-H	CC(=O)C1[CH]N(N(C)C)CCO1 + hydrogen atom ([H])	388.1
C-H	[CH2]N(C)N1CCOC(C(C)=O)C1 + hydrogen atom ([H])	389.9
C-H	CC(=O)C1CN(N(C)C)[CH]CO1 + hydrogen atom ([H])	398.5
C-H	[CH2]C(=O)C1CN(N(C)C)CCO1 + hydrogen atom ([H])	400.0
C-H	CC(=O)C1CN(N(C)C)C[CH]O1 + hydrogen atom ([H])	409.2

CC(=O)C1CN(N)CCO1

bond	radicals formed	bond dissociation enthalpy (kJ/mol)
N-N	CC(=O)C1C[N]CCO1 + amino radical ([NH2])	269.5
C-C	acetyl radical (C[C]=O) + NN1C[CH]OCC1	338.9
N-H	CC(=O)C1CN([NH])CCO1 + hydrogen atom ([H])	344.7
C-C	methyl radical ([CH3]) + NN1CCOC([C]=O)C1	360.1
C-H	CC(=O)C1[CH]N(N)CCO1 + hydrogen atom ([H])	391.6
C-H	CC(=O)C1CN(N)[CH]CO1 + hydrogen atom ([H])	393.2
C-H	[CH2]C(=O)C1CN(N)CCO1 + hydrogen atom ([H])	399.9
C-H	CC(=O)C1CN(N)C[CH]O1 + hydrogen atom ([H])	409.1